Computed bonds broken and formed (isolated molecules, 298.15 K, bond dissociation enthalpies in kJ/mol, ±2 kJ/mol):

CN(C)c1cn[nH]n1 + O -> Oc1cn[nH]n1 + CNC: ΔH 42.6 kJ/mol
  broken: C-N in CN(C)c1cn[nH]n1 432.5, O-H in O 496.4
  formed: C-O in Oc1cn[nH]n1 493.7, N-H in CNC 392.6

CN(C)c1cncnn1 + C -> CN(C)C + c1cnncn1: ΔH 61.7 kJ/mol
  broken: N-C in CN(C)c1cncnn1 409.8, C-H in C 438.0
  formed: N-C in CN(C)C 329.9, C-H in c1cnncn1 456.2